Computed conformers (isolated molecules, atoms numbered as in the SMILES, hydrogens last, machine-learned potential, ±0.004 eV)

NCc1ccc2cccc(CN)c2c1

conformer	shape	ΔE (eV)
1	H15-N1-C2-C3 -178°; N1-C2-C3-C4 54°; C9-C10-C11-N12 -105°; C10-C11-N12-H26 -56°	0.000
2	H15-N1-C2-C3 -71°; N1-C2-C3-C4 161°; C9-C10-C11-N12 -104°; C10-C11-N12-H26 -61°	0.007
3	H15-N1-C2-C3 59°; N1-C2-C3-C4 -76°; C9-C10-C11-N12 112°; C10-C11-N12-H26 -175°	0.008
4	H15-N1-C2-C3 -65°; N1-C2-C3-C4 -54°; C9-C10-C11-N12 2°; C10-C11-N12-H26 -59°	0.022
5	H15-N1-C2-C3 56°; N1-C2-C3-C4 73°; C9-C10-C11-N12 -1°; C10-C11-N12-H26 -59°	0.029

NCc1ccc2cccc(N)c2c1

conformer	shape	ΔE (eV)
1	H14-N1-C2-C3 -69°; N1-C2-C3-C4 164°; C9-C10-N11-H23 19°	0.000
2	H14-N1-C2-C3 -64°; N1-C2-C3-C4 -53°; C9-C10-N11-H23 -17°	0.003
3	H14-N1-C2-C3 -55°; N1-C2-C3-C4 -72°; C9-C10-N11-H23 144°	0.009

NCc1ccc2cccc(O)c2c1

conformer	shape	ΔE (eV)
1	H14-N1-C2-C3 177°; N1-C2-C3-C4 -53°; C9-C10-O11-H23 0°	0.000
2	H14-N1-C2-C3 60°; N1-C2-C3-C4 -74°; C9-C10-O11-H23 0°	0.007
3	H14-N1-C2-C3 -172°; N1-C2-C3-C4 -161°; C9-C10-O11-H23 -177°	0.037
4	H14-N1-C2-C3 175°; N1-C2-C3-C4 -104°; C9-C10-O11-H23 0°	0.061
5	H14-N1-C2-C3 -62°; N1-C2-C3-C4 73°; C9-C10-O11-H23 177°	0.065

NCc1ccc2cccc(S)c2c1

conformer	shape	ΔE (eV)
1	H14-N1-C2-C3 177°; N1-C2-C3-C4 -54°; C9-C10-S11-H23 -131°	0.000
2	H14-N1-C2-C3 60°; N1-C2-C3-C4 -73°; C9-C10-S11-H23 131°	0.014
3	H14-N1-C2-C3 172°; N1-C2-C3-C4 159°; C9-C10-S11-H23 -137°	0.017